Bonds broken and formed, computed (isolated molecules, 298.15 K, bond dissociation enthalpies in kJ/mol, ±1.9 kJ/mol):

C=CCSC=CCN + [H][H] (hydrogen) → CN (methylamine) + C=CCSC=C: ΔH -26 kJ/mol
  broken: C-C in C=CCSC=CCN 392, H-H in [H][H] (hydrogen) 435
  formed: C-H in CN (methylamine) 388, C-H in C=CCSC=C 465